Vibrations of C=C[C@H](Cl)S/C=C\S(C)(=O)=O, C6H9ClO2S2, computed (isolated molecules, harmonic)

Harmonic vibrations (cm^-1): 17, 40, 71, 82, 122, 154, 214, 222, 251, 262, 285, 341, 368, 407, 477, 518, 529, 575, 619, 672, 691, 760, 784, 795, 853, 943, 956, 966, 976, 980, 1010, 1093, 1170, 1188, 1230, 1269, 1321, 1348, 1354, 1376, 1446, 1460, 1461, 1609, 1688, 3058, 3094, 3159, 3163, 3164, 3170, 3174, 3206, 3257
Zero-point energy: 90.6 kcal/mol
Entropy at 298.15 K (vibrations below 60 cm^-1 counted as 60): 475.9 J/(mol K)
Rotational constants (GHz): 1.656, 0.345, 0.330